Calculated positions (bohr) and forces (hartree/bohr, ±0.00018), distorted molecules. Atoms in the order of the SMILES, hydrogens last

C[C@H]1C[C@H]1c1cccs1:

Energy above the relaxed shape: 0.0363 hartree

C1: at (-1.801, -0.344, 3.701); force (-0.0068, 0.0240, 0.0632)
C2: at (-2.636, 1.670, 1.879); force (-0.0014, 0.0021, 0.0071)
C3: at (-0.803, 3.661, 1.032); force (0.0003, -0.0010, -0.0003)
C4: at (-1.668, 1.674, -0.815); force (0.0012, 0.0000, 0.0000)
C5: at (0.125, -0.280, -1.683); force (0.0006, -0.0004, -0.0003)
C6: at (2.700, -0.163, -1.880); force (-0.0002, 0.0006, -0.0001)
C7: at (3.800, -2.442, -2.785); force (0.0002, -0.0008, -0.0002)
C8: at (2.038, -4.264, -3.263); force (-0.0002, 0.0008, 0.0003)
S9: at (-0.954, -3.215, -2.604); force (0.0003, 0.0000, 0.0000)
H10: at (-2.944, -2.048, 3.500); force (-0.0009, 0.0022, 0.0059)
H11: at (0.162, -0.866, 3.368); force (0.0004, 0.0021, 0.0054)
H12: at (-2.017, 0.516, 6.228); force (0.0073, -0.0283, -0.0813)
H13: at (-4.577, 2.279, 2.083); force (0.0005, -0.0005, -0.0002)
H14: at (1.109, 3.501, 1.735); force (-0.0005, -0.0001, 0.0001)
H15: at (-1.465, 5.568, 0.757); force (-0.0003, 0.0004, 0.0000)
H16: at (-3.015, 2.296, -2.222); force (-0.0002, -0.0005, 0.0003)
H17: at (3.763, 1.514, -1.409); force (0.0000, -0.0001, 0.0001)
H18: at (5.800, -2.715, -3.073); force (-0.0001, 0.0001, 0.0000)
H19: at (2.335, -6.149, -3.962); force (0.0001, -0.0004, -0.0002)

COC(=O)[SiH2]OC[Si](C)(C)C:

Energy above the relaxed shape: 0.0463 hartree

C1: at (-0.289, -1.132, -8.855); force (-0.0424, -0.0207, -0.0693)
O2: at (-0.680, 1.023, -7.475); force (0.0159, 0.0119, 0.0774)
C3: at (-0.289, 0.604, -4.819); force (-0.0106, -0.0132, -0.0382)
O4: at (0.139, -1.438, -3.903); force (0.0019, 0.0039, -0.0130)
Si5: at (-0.762, 3.508, -3.000); force (-0.0183, 0.0411, 0.0284)
O6: at (-0.232, 2.989, 0.011); force (-0.0063, -0.0153, -0.0057)
C7: at (-1.723, 1.036, 1.324); force (-0.0046, 0.0213, 0.0186)
Si8: at (0.408, -0.474, 3.836); force (-0.0091, -0.0121, 0.0024)
C9: at (1.425, 1.931, 6.322); force (-0.0654, 0.0439, -0.0567)
C10: at (3.193, -1.740, 2.059); force (-0.0416, -0.0552, 0.0160)
C11: at (-1.573, -3.247, 5.334); force (-0.0217, 0.0821, -0.0309)
H12: at (-1.815, -2.600, -8.424); force (0.0242, 0.0164, -0.0049)
H13: at (-0.722, -0.303, -10.855); force (0.0140, -0.0292, 0.0288)
H14: at (1.586, -1.981, -8.754); force (-0.0014, 0.0047, 0.0035)
H15: at (1.067, 5.468, -3.788); force (-0.0024, -0.0035, -0.0011)
H16: at (-3.499, 4.475, -3.292); force (0.0187, -0.0096, -0.0030)
H17: at (-2.467, -0.402, 0.025); force (0.0022, 0.0043, 0.0015)
H18: at (-3.351, 2.051, 2.263); force (0.0125, -0.0119, -0.0115)
H19: at (2.622, 1.156, 7.626); force (0.0307, -0.0127, 0.0360)
H20: at (-0.381, 2.771, 7.149); force (0.0226, -0.0175, 0.0001)
H21: at (2.154, 3.658, 5.307); force (0.0049, -0.0216, 0.0107)
H22: at (4.319, -2.884, 3.365); force (0.0025, 0.0017, -0.0042)
H23: at (4.249, -0.346, 1.266); force (0.0334, 0.0418, -0.0216)
H24: at (2.512, -3.004, 0.493); force (0.0059, 0.0106, 0.0149)
H25: at (-2.049, -4.497, 3.849); force (-0.0080, -0.0164, -0.0110)
H26: at (-0.575, -4.057, 6.758); force (0.0283, -0.0292, 0.0417)
H27: at (-3.290, -2.276, 6.148); force (0.0142, -0.0156, -0.0089)

CCC(=S)N(C)C:

Energy above the relaxed shape: 0.0255 hartree

C1: at (-0.825, -1.357, -3.950); force (-0.0452, 0.0394, -0.0047)
C2: at (-0.221, 1.298, -2.660); force (0.0630, -0.0396, -0.0601)
C3: at (1.540, 1.037, -0.502); force (0.0192, -0.0201, 0.0160)
S4: at (4.689, 1.190, -0.899); force (-0.0121, 0.0039, 0.0007)
N5: at (0.550, 0.260, 1.720); force (-0.0118, 0.0150, -0.0016)
C6: at (-2.210, 0.002, 2.145); force (0.0272, -0.0841, -0.0250)
C7: at (2.173, -0.098, 3.975); force (-0.0380, 0.0119, -0.0103)
H8: at (-1.925, -2.598, -2.701); force (0.0045, 0.0032, -0.0032)
H9: at (0.828, -2.282, -4.563); force (0.0206, -0.0084, -0.0053)
H10: at (-2.068, -0.885, -5.681); force (0.0197, -0.0114, 0.0264)
H11: at (-1.824, 2.200, -2.200); force (-0.0596, 0.0323, 0.0159)
H12: at (0.755, 2.393, -4.199); force (-0.0086, -0.0075, 0.0201)
H13: at (-2.516, -2.089, 2.789); force (0.0027, 0.0381, -0.0051)
H14: at (-3.318, 0.121, 0.439); force (0.0040, 0.0046, -0.0047)
H15: at (-2.933, 1.215, 3.462); force (-0.0131, 0.0334, 0.0374)
H16: at (0.785, -0.266, 5.524); force (0.0162, -0.0045, -0.0018)
H17: at (3.349, 1.533, 4.191); force (0.0055, 0.0106, 0.0037)
H18: at (3.396, -1.670, 3.708); force (0.0058, -0.0169, 0.0017)

CC(C)[SiH2]OCC1CC1:

Energy above the relaxed shape: 0.0433 hartree

C1: at (0.006, -2.888, 4.809); force (0.0413, -0.0432, 0.0371)
C2: at (-0.311, -0.752, 2.989); force (-0.0230, 0.0171, 0.0183)
C3: at (-1.445, 1.554, 4.382); force (-0.0874, -0.0063, -0.0579)
Si4: at (-2.438, -1.923, 0.497); force (0.0427, 0.0234, -0.0532)
O5: at (-3.080, 0.207, -1.744); force (0.0173, 0.0010, -0.0226)
C6: at (-1.417, 0.805, -4.030); force (-0.0278, 0.0082, 0.0442)
C7: at (0.930, 2.130, -3.205); force (0.0232, -0.0076, -0.0256)
C8: at (3.283, 0.563, -2.631); force (-0.0185, 0.0081, -0.0171)
C9: at (3.163, 1.838, -5.149); force (-0.0239, 0.0044, 0.0012)
H10: at (-1.668, -3.729, 5.796); force (0.0044, 0.0149, -0.0160)
H11: at (1.241, -2.215, 6.470); force (-0.0133, -0.0130, -0.0232)
H12: at (1.013, -4.621, 3.908); force (-0.0138, 0.0298, 0.0150)
H13: at (1.502, -0.184, 2.243); force (0.0060, -0.0028, -0.0052)
H14: at (-0.456, 2.169, 5.959); force (0.0236, 0.0163, 0.0242)
H15: at (-3.519, 1.028, 5.111); force (0.0433, 0.0073, -0.0114)
H16: at (-1.958, 3.086, 2.860); force (0.0186, -0.0204, 0.0348)
H17: at (-0.998, -4.001, -0.775); force (-0.0046, -0.0015, 0.0031)
H18: at (-4.755, -2.729, 1.380); force (-0.0349, -0.0122, 0.0181)
H19: at (-0.981, -0.969, -4.967); force (-0.0021, 0.0001, -0.0042)
H20: at (-2.579, 2.127, -5.182); force (0.0060, -0.0166, 0.0057)
H21: at (0.659, 4.002, -2.360); force (0.0049, -0.0109, -0.0016)
H22: at (3.000, -1.434, -2.888); force (0.0036, -0.0058, 0.0159)
H23: at (4.566, 1.337, -1.263); force (0.0045, -0.0068, 0.0036)
H24: at (2.829, 0.773, -6.921); force (0.0011, 0.0043, 0.0186)
H25: at (4.264, 3.487, -5.419); force (0.0090, 0.0120, -0.0020)